**Geometry (computed, isolated molecules, Å, at the energy minimum)**

CC[C@H](CN(C)C)C(=O)O, C7H15NO2

Rotational constants (GHz): 1.848, 0.901, 0.742

25
CC[C@H](CN(C)C)C(=O)O
H 1.8880 0.5261 -0.2860
H -1.2880 2.1239 1.9429
H -1.9835 2.3430 -0.4644
H -2.5535 0.6814 -0.4436
H 0.0491 -0.3669 1.2613
H 1.8809 -1.6503 1.4995
C -2.0314 1.4681 1.4927
C -0.4273 0.8879 -0.4192
H 0.1732 -2.4232 -1.6709
H 0.9390 -2.9080 0.6697
H -1.9769 0.4942 1.9791
N 1.1344 -1.0596 -0.3616
C 1.6557 -2.0882 0.5293
C -1.8197 1.3665 -0.0129
H 2.5726 -2.4983 0.1115
H -0.4159 0.7923 -1.5095
C -0.0949 -0.4779 0.1864
C 0.9168 -1.6157 -1.6912
H -3.0147 1.8832 1.7070
H 1.8543 -2.0138 -2.0729
O 0.3757 3.0935 0.1144
H -0.9464 -1.1579 0.0401
O 1.9019 1.5031 -0.1229
H 0.5726 -0.8442 -2.3753
C 0.6379 1.9406 -0.1036

CC[C@H](CO)C(=O)O, C5H10O3

Rotational constants (GHz): 2.575, 1.702, 1.173

18
CC[C@H](CO)C(=O)O
H 3.3807 -0.7457 -0.1975
H -2.2097 0.9490 -0.5368
O -0.7403 0.2515 2.0497
H -1.5700 1.8518 -1.9017
O 2.5002 -0.7812 -0.5932
C -1.4631 0.9326 -1.3285
C -0.0554 0.8212 -0.7628
C 0.1988 -0.5276 -0.0717
H 0.1549 0.2852 2.4017
O 1.9866 -0.3945 1.5462
H 0.1142 1.6187 -0.0391
H -0.4831 -1.7460 1.5646
C 1.6257 -0.5645 0.4052
C -0.7440 -0.7913 1.0989
H -1.6861 0.0967 -1.9930
H -1.7639 -0.8720 0.7295
H 0.6765 0.9411 -1.5618
H 0.0779 -1.3248 -0.8097

CC[C@H](COC(C)=O)C(=O)O, C7H12O4

Rotational constants (GHz): 1.728, 0.682, 0.593

23
CC[C@H](COC(C)=O)C(=O)O
C 0.0308 -3.7146 -0.3775
C -0.0632 0.6269 0.1416
H 0.8405 -4.2088 0.1540
H 0.3874 -3.4784 -1.3782
O 0.4612 0.4824 -2.1761
H -0.1856 3.2731 -0.8574
H -1.0116 1.7627 1.6791
C -0.3200 1.9535 0.8569
H -0.9907 0.2461 -0.2837
O -1.4420 -2.1498 0.7099
H -1.8142 2.6785 -0.5337
O 2.0580 1.2518 -0.8083
H -1.1095 3.9326 0.4857
H 1.1739 0.6477 -2.8075
O 0.7400 -1.6518 0.4821
C 0.4925 -0.3921 1.1222
C -0.3396 -2.4454 0.3269
H 1.4616 -0.0674 1.4920
H -0.2036 -0.5326 1.9460
C -0.8911 3.0202 -0.0658
H -0.8362 -4.3623 -0.4349
C 0.9428 0.8271 -0.9661
H 0.6185 2.3007 1.2927